# Electron affinities of radicals (computed, isolated molecules, 298.15 K, from a machine-learned potential, ±2 kJ/mol)

| radical | anion | electron affinity (kJ/mol) |
| --- | --- | --- |
| COCN1C=C[N]C=C1 | COCN1C=C[N-]C=C1 | 62 |
| O=C(F)[CH]C1CC1 | O=C(F)[CH-]C1CC1 | 186 |
| C=CCOC(=O)[N]CC | C=CCOC(=O)[N-]CC | 259 |